Bond lengths and angles (computed, gas phase, atoms numbered as in the SMILES, hydrogens last)

C[Si](C)(C)c1ccnnc1C=O

bond: length (Å)
- C1-Si2: 1.873
- Si2-C3: 1.862
- Si2-C4: 1.862
- Si2-C5: 1.907
- C5:C6: 1.388
- C6:C7: 1.394
- C7:N8: 1.330
- N8:N9: 1.328
- N9:C10: 1.335
- C10-C11: 1.486
- C11=O12: 1.210
- C10:C5: 1.410
- C1-H13: 1.091
- C1-H14: 1.092
- C1-H15: 1.091
- C3-H16: 1.091
- C3-H17: 1.087
- C3-H18: 1.092
- C4-H19: 1.087
- C4-H20: 1.092
- C4-H21: 1.091
- C6-H22: 1.081
- C7-H23: 1.081
- C11-H24: 1.099

angle: value (degrees)
- C1-Si2-C3: 107.4
- C1-Si2-C4: 107.4
- C1-Si2-C5: 105.1
- C3-Si2-C4: 114.0
- C3-Si2-C5: 111.0
- C4-Si2-C5: 111.4
- Si2-C5-C6: 119.7
- Si2-C5-C10: 127.4
- C6-C5-C10: 112.8
- C5-C6-C7: 119.5
- C6-C7-N8: 123.9
- C7-N8-N9: 118.0
- N8-N9-C10: 120.2
- N9-C10-C11: 111.5

CC(C)(C)BC[SiH3]

bond: length (Å)
- C1-C2: 1.536
- C2-C3: 1.527
- C2-C4: 1.537
- C2-B5: 1.576
- B5-C6: 1.544
- C6-Si7: 1.882
- C1-H8: 1.093
- C1-H9: 1.090
- C1-H10: 1.092
- C3-H11: 1.091
- C3-H12: 1.093
- C3-H13: 1.091
- C4-H14: 1.092
- C4-H15: 1.093
- C4-H16: 1.091
- B5-H17: 1.200
- C6-H18: 1.092
- C6-H19: 1.092
- Si7-H20: 1.476
- Si7-H21: 1.475
- Si7-H22: 1.477

angle: value (degrees)
- C1-C2-C3: 109.2
- C1-C2-C4: 108.2
- C1-C2-B5: 107.4
- C3-C2-C4: 109.3
- C3-C2-B5: 114.5
- C4-C2-B5: 107.9
- C2-B5-C6: 125.0
- B5-C6-Si7: 108.0

Cc1ccc(/C=C(/[C@@H]2CNCO2)[N+](=O)[O-])cc1C(C)C

bond: length (Å)
- C1-C2: 1.504
- C2:C3: 1.394
- C3:C4: 1.387
- C4:C5: 1.394
- C5-C6: 1.466
- C6=C7: 1.332
- C7-C8: 1.508
- C8-C9: 1.542
- C9-N10: 1.459
- N10-C11: 1.436
- C11-O12: 1.446
- C7-N13: 1.467
- N13=O14: 1.225
- N13-O15: 1.222
- C5:C16: 1.397
- C16:C17: 1.391
- C17-C18: 1.514
- C18-C19: 1.526
- C18-C20: 1.531
- C17:C2: 1.406
- O12-C8: 1.413
- C1-H21: 1.090
- C1-H22: 1.088
- C1-H23: 1.091
- C3-H24: 1.082
- C4-H25: 1.082
- C6-H26: 1.083
- C8-H27: 1.091
- C9-H28: 1.087
- C9-H29: 1.090
- N10-H30: 1.013
- C11-H31: 1.087
- C11-H32: 1.091
- C16-H33: 1.081
- C18-H34: 1.091
- C19-H35: 1.089
- C19-H36: 1.090
- C19-H37: 1.090
- C20-H38: 1.090
- C20-H39: 1.091
- C20-H40: 1.090

angle: value (degrees)
- C1-C2-C3: 119.5
- C1-C2-C17: 121.7
- C3-C2-C17: 118.9
- C2-C3-C4: 121.5
- C3-C4-C5: 120.1
- C4-C5-C6: 118.6
- C4-C5-C16: 118.4
- C6-C5-C16: 123.0
- C5-C6-C7: 128.9
- C6-C7-C8: 126.7
- C6-C7-N13: 121.5
- C8-C7-N13: 111.8
- C7-C8-C9: 111.7
- C7-C8-O12: 109.8

Fc1cccnc1Cc1ccccc1

bond: length (Å)
- F1-C2: 1.344
- C2:C3: 1.377
- C3:C4: 1.390
- C4:C5: 1.388
- C5:N6: 1.336
- N6:C7: 1.335
- C7-C8: 1.503
- C8-C9: 1.511
- C9:C10: 1.392
- C10:C11: 1.392
- C11:C12: 1.389
- C12:C13: 1.392
- C13:C14: 1.389
- C7:C2: 1.392
- C14:C9: 1.396
- C3-H15: 1.080
- C4-H16: 1.080
- C5-H17: 1.082
- C8-H18: 1.089
- C8-H19: 1.089
- C10-H20: 1.082
- C11-H21: 1.081
- C12-H22: 1.081
- C13-H23: 1.081
- C14-H24: 1.083

angle: value (degrees)
- F1-C2-C3: 119.4
- F1-C2-C7: 118.9
- C3-C2-C7: 121.7
- C2-C3-C4: 117.1
- C3-C4-C5: 118.5
- C4-C5-N6: 123.6
- C5-N6-C7: 118.6
- N6-C7-C8: 118.3
- N6-C7-C2: 120.4
- C8-C7-C2: 121.3
- C7-C8-C9: 110.9
- C8-C9-C10: 120.9
- C8-C9-C14: 120.0
- C10-C9-C14: 119.0

COC(=O)C=C=CCS

bond: length (Å)
- C1-O2: 1.432
- O2-C3: 1.342
- C3=O4: 1.206
- C3-C5: 1.480
- C5=C6: 1.311
- C6=C7: 1.305
- C7-C8: 1.498
- C8-S9: 1.819
- C1-H10: 1.084
- C1-H11: 1.087
- C1-H12: 1.087
- C5-H13: 1.081
- C7-H14: 1.083
- C8-H15: 1.086
- C8-H16: 1.089
- S9-H17: 1.338

angle: value (degrees)
- C1-O2-C3: 114.1
- O2-C3-O4: 123.8
- O2-C3-C5: 112.8
- O4-C3-C5: 123.4
- C3-C5-C6: 122.9
- C5-C6-C7: 177.7
- C6-C7-C8: 122.4
- C7-C8-S9: 111.4

OC[C@@H](CC1CC1)OC(F)(F)F

bond: length (Å)
- O1-C2: 1.412
- C2-C3: 1.515
- C3-C4: 1.516
- C4-C5: 1.505
- C5-C6: 1.500
- C6-C7: 1.504
- C3-O8: 1.459
- O8-C9: 1.332
- C9-F10: 1.341
- C9-F11: 1.321
- C9-F12: 1.341
- C7-C5: 1.505
- O1-H13: 0.960
- C2-H14: 1.093
- C2-H15: 1.088
- C3-H16: 1.091
- C4-H17: 1.092
- C4-H18: 1.090
- C5-H19: 1.081
- C6-H20: 1.080
- C6-H21: 1.079
- C7-H22: 1.081
- C7-H23: 1.079

angle: value (degrees)
- O1-C2-C3: 112.3
- C2-C3-C4: 114.8
- C2-C3-O8: 106.1
- C4-C3-O8: 107.6
- C3-C4-C5: 112.2
- C4-C5-C6: 119.2
- C4-C5-C7: 118.9
- C6-C5-C7: 60.1
- C5-C6-C7: 60.1
- C6-C7-C5: 59.8
- C3-O8-C9: 115.5
- O8-C9-F10: 112.7
- O8-C9-F11: 108.7
- O8-C9-F12: 112.6